Proton affinities (calculated, gas phase, 298.15 K, from a machine-learned potential, ±0.5 kcal/mol)

COC1CCCC(F)C1

| ion formed | atom | proton affinity (kcal/mol) |
| --- | --- | --- |
| C[OH+]C1CCCC(F)C1 | O | 205.3 |

NC(=O)CNS(=O)(=O)C[N+](=O)[O-]

| ion formed | atom | proton affinity (kcal/mol) |
| --- | --- | --- |
| NC(=[OH+])CNS(=O)(=O)C[N+](=O)[O-] | O | 206.0 |

CC(=O)NC=CCN(C)C

| ion formed | atom | proton affinity (kcal/mol) |
| --- | --- | --- |
| CC(=O)NC=CC[NH+](C)C | N | 229.3 |

N#Cc1ccc2cccc(N)c2c1

| ion formed | atom | proton affinity (kcal/mol) |
| --- | --- | --- |
| N#Cc1ccc2cccc([NH3+])c2c1 | N | 204.8 |
| [NH+]#Cc1ccc2cccc(N)c2c1 | N | 199.8 |

CCCN=CC[N+](=O)[O-]

| ion formed | atom | proton affinity (kcal/mol) |
| --- | --- | --- |
| CCC[NH+]=CC[N+](=O)[O-] | N | 215.9 |

N#Cc1ccc(CCc2ccc(C#N)cc2)cc1

| ion formed | atom | proton affinity (kcal/mol) |
| --- | --- | --- |
| N#Cc1ccc(CCc2ccc(C#[NH+])cc2)cc1 | N | 195.7 |

CSN1CCOC(C)C1

| ion formed | atom | proton affinity (kcal/mol) |
| --- | --- | --- |
| CS[NH+]1CCOC(C)C1 | N | 218.5 |
| C[SH+]N1CCOC(C)C1 | S | 202.4 |
| CSN1CC[OH+]C(C)C1 | O | 196.2 |

CC(=O)ON=CN(C)C

| ion formed | atom | proton affinity (kcal/mol) |
| --- | --- | --- |
| CC(=O)O[NH+]=CN(C)C | N | 226.8 |
| CC(=[OH+])ON=CN(C)C | O | 219.5 |
| CC(=O)[OH+]N=CN(C)C | O | 191.7 |

CC(=O)NCC(=O)OC(C)=O

| ion formed | atom | proton affinity (kcal/mol) |
| --- | --- | --- |
| CC(=O)OC(=O)CNC(C)=[OH+] | O | 213.6 |